Computed electron affinities of radicals (isolated molecules, 298.15 K, machine-learned potential, ±0.02 eV):

radical: anion, electron affinity (eV)
N=C(CCl)O[CH]C(=O)O: N=C(CCl)O[CH-]C(=O)O, 2.082
NC(=O)[CH]C(=O)F: NC(=O)[CH-]C(=O)F, 3.188
COC(=O)C1=NC(F)=C[N]1: COC(=O)c1nc(F)c[n-]1, 3.279
[NH]C(=O)CC(=O)F: [NH-]C(=O)CC(=O)F, 3.400
N=C(CCl)OCC([O])=O: N=C(CCl)OCC(=O)[O-], 3.883